Bond lengths and angles of O=[N+]([O-])c1ccc(-c2ccc(CO)cc2)cc1 (computed, isolated molecules, atoms numbered as in the SMILES, hydrogens last)

bond	length (Å)
O1=N2	1.222
N2-O3	1.222
N2-C4	1.467
C4:C5	1.386
C5:C6	1.387
C6:C7	1.399
C7-C8	1.477
C8:C9	1.398
C9:C10	1.387
C10:C11	1.395
C11-C12	1.507
C12-O13	1.417
C11:C14	1.392
C14:C15	1.390
C7:C16	1.399
C16:C17	1.387
C17:C4	1.386
C15:C8	1.396
C5-H18	1.078
C6-H19	1.081
C9-H20	1.082
C10-H21	1.081
C12-H22	1.090
C12-H23	1.093
O13-H24	0.959
C14-H25	1.083
C15-H26	1.082
C16-H27	1.081
C17-H28	1.078

angle	value (degrees)
O1-N2-O3	124.8
O1-N2-C4	117.6
O3-N2-C4	117.6
N2-C4-C5	118.9
N2-C4-C17	118.9
C5-C4-C17	122.1
C4-C5-C6	118.5
C5-C6-C7	121.0
C6-C7-C8	120.6
C6-C7-C16	118.7
C8-C7-C16	120.7
C7-C8-C9	120.7
C7-C8-C15	120.8
C9-C8-C15	118.5